Electron affinities of radicals (calculated, isolated molecules, 298.15 K, ±0.6 kcal/mol)

radical: anion | electron affinity (kcal/mol)
[O]P(=O)(O)Oc1cccc(OC(F)(F)F)c1: O=P([O-])(O)Oc1cccc(OC(F)(F)F)c1 | 112.1